**Geometry, computed (gas phase, Å, at the energy minimum)**

C=CO[C@@H](O)/C=C\[C@H]1CO1, C7H10O3:

Rotational constants (GHz): 2.093, 0.932, 0.825

20
C7H10O3
C 1.192 -0.778 -0.247
O 1.027 0.277 0.691
C -0.287 0.465 -1.874
C 1.440 -0.030 1.955
H 1.792 0.605 3.905
C -1.402 0.740 -0.934
H 2.235 -1.099 -0.243
C 0.832 -0.205 -1.594
H 1.174 1.908 2.729
H -2.788 -0.666 -1.904
O 0.454 -1.906 0.099
H 1.552 -0.364 -2.386
H -1.403 1.714 -0.460
H 1.713 -1.064 2.117
O -1.809 -0.313 -0.050
H -0.423 0.853 -2.877
C 1.471 0.887 2.916
H -3.601 0.552 -0.789
H -0.478 -1.643 0.059
C -2.691 0.067 -1.114

C=CO[C@@H](O)/C=C/CF, C6H9FO2:

Rotational constants (GHz): 4.637, 0.668, 0.604

18
C6H9FO2
H 1.966 -1.088 0.630
C 0.744 0.043 -0.643
H 3.887 -0.501 -0.927
C 1.836 -0.659 -0.357
C -0.356 0.288 0.346
C 2.948 -0.900 -1.317
F 2.706 -0.291 -2.533
H -0.377 -1.465 1.117
H -0.299 1.297 0.759
H -2.051 1.119 2.170
O -1.560 0.166 -0.385
C -2.686 0.678 0.191
H -3.795 1.545 1.708
H -3.500 0.666 -0.519
O -0.322 -0.565 1.450
H 3.078 -1.967 -1.501
H 0.615 0.490 -1.618
C -2.833 1.144 1.430

C=CO[C@@H](O)/C=C\CF, C6H9FO2:

Rotational constants (GHz): 5.350, 0.618, 0.592

18
C6H9FO2
C 1.229 3.436 0.780
H -0.165 -0.115 1.179
H 0.937 4.248 1.426
C 0.680 -0.998 -0.602
H -1.560 -1.982 0.571
F -1.173 -3.915 0.163
C 0.017 0.133 0.130
H 2.065 3.567 0.111
C 0.118 -2.195 -0.769
H -1.979 -2.540 -1.054
H -0.299 2.138 1.477
C -1.229 -2.594 -0.264
O -1.252 0.455 -0.379
O 0.903 1.224 0.051
H 0.649 -2.963 -1.317
H -1.156 0.596 -1.326
C 0.554 2.294 0.828
H 1.661 -0.788 -1.004

C=CO[C@@H](O)/C=C/CO, C6H10O3:

Rotational constants (GHz): 5.622, 0.606, 0.576

19
C6H10O3
C -3.038 -1.572 -1.043
O -1.084 0.738 -1.050
C 2.698 1.317 0.954
C -2.624 -1.432 0.214
H 2.635 2.284 1.452
H 3.887 0.594 -0.401
C -0.592 -0.337 -0.313
H -0.436 -1.139 -1.039
C 1.438 1.036 0.201
H 1.174 1.736 -0.584
O 3.821 1.417 0.088
H -3.936 -2.143 -1.216
H 2.856 0.554 1.720
C 0.673 -0.029 0.434
H -2.543 -1.119 -1.887
O -1.510 -0.786 0.665
H 0.944 -0.747 1.200
H -1.195 1.477 -0.445
H -3.168 -1.851 1.048

C=CO[C@@H](O)/C=C\CO, C6H10O3:

Rotational constants (GHz): 2.551, 1.116, 0.989

19
C6H10O3
H 0.734 0.108 -2.116
O -0.308 -1.365 -1.293
O -1.249 -0.768 1.245
C -2.062 0.379 1.090
H -2.571 1.962 -0.303
H -0.329 -0.473 1.246
C -0.950 0.987 -1.139
C 3.055 -0.524 0.845
O 0.996 0.142 -0.081
C 0.140 -0.053 -1.217
C -1.861 1.151 -0.177
H 2.901 0.093 1.717
C 2.158 -0.581 -0.133
H -1.933 1.060 1.938
H 2.278 -1.202 -1.011
H -3.093 0.026 1.127
H -0.985 1.665 -1.981
H 3.959 -1.104 0.765
H -0.879 -1.503 -0.523

C=CO[C@@H](O)/C=C/Cc1ccccc1, C12H14O2:

Rotational constants (GHz): 1.796, 0.255, 0.244

28
C12H14O2
H -0.530 -4.222 2.694
H -0.742 0.433 1.380
C -1.437 1.276 -0.540
C 0.807 1.667 -1.612
O -0.051 -3.183 0.169
H 2.721 2.069 -2.489
C -0.242 2.154 -0.831
H 0.750 0.663 -2.013
C -0.151 3.443 -0.313
H -2.224 1.886 -0.094
O -0.019 -1.848 2.083
H 0.737 -1.348 1.758
C 1.919 2.457 -1.877
C -0.165 -4.865 1.910
H 0.535 -5.088 -0.072
C 2.001 3.745 -1.356
C -1.080 0.154 0.388
H -1.481 -1.437 -0.928
H 1.019 5.236 -0.166
H -1.640 -2.755 1.381
C 0.964 4.236 -0.573
C 0.119 -4.436 0.681
H -1.829 0.864 -1.471
H -0.959 3.832 0.293
H 2.865 4.361 -1.562
C -0.757 -2.255 0.974
C -1.137 -1.133 0.054
H 0.008 -5.906 2.133